Computed isomers (isolated molecules, 298.15 K, machine-learned potential, ±0.9 kJ/mol)

C6H9Cl:

isomer: relative enthalpy (kJ/mol)
- C=C[C@H]1C[C@@H]1CCl: 0.0
- C=C[C@H]1C[C@H]1CCl: 0.4

C11H12O:

- Cc1ccc([C@H]2C[C@@H]2C=O)cc1: 0.0
- Cc1ccc([C@H]2C[C@H]2C=O)cc1: 3.9

C14H15N3O:

- O[C@H](/C(=C\[C@H]1CN1)c1ccc[nH]1)c1ccccn1: 11.4
- O[C@H](/C(=C\[C@@H]1CN1)c1ccc[nH]1)c1ccccn1: 9.2
- O[C@H](/C(=C/[C@H]1CN1)c1ccc[nH]1)c1ccccn1: 1.1
- O[C@H](/C(=C/[C@@H]1CN1)c1ccc[nH]1)c1ccccn1: 0.0